# Geometry, calculated (isolated molecules, Å, at the energy minimum)

18
C4H11NO2
C -0.268 -1.863 1.144
N 0.344 2.152 -0.608
C -0.584 -0.515 0.524
H -1.238 1.166 -1.524
H 1.355 2.176 -0.639
H -0.076 1.285 1.039
H -1.665 -0.469 0.333
H -0.913 -2.005 2.016
H 1.228 -0.388 -0.615
O -0.227 0.447 1.508
H 0.252 1.068 -2.454
H -0.129 -1.091 -1.480
H -0.463 -2.666 0.434
H 0.020 3.041 -0.963
C 0.154 -0.294 -0.789
H 1.271 -1.140 2.003
C -0.156 1.046 -1.440
O 1.094 -1.949 1.512

Structure: NCC[C@H](O)CO

33
C12H19NO
C 1.297 1.069 -0.858
H 1.522 0.029 -2.723
H -2.770 -1.888 1.372
H -0.612 -2.091 0.771
C -2.135 -0.352 2.353
H 5.179 1.245 -0.858
H 3.887 2.252 0.998
C -0.204 0.963 -0.858
H -0.590 1.325 -1.815
H 1.424 2.139 0.995
N -2.797 -1.811 -0.588
H -3.768 -1.835 -0.870
H -2.329 -2.544 -1.106
H -0.310 0.701 1.977
C 4.100 1.197 -0.858
H -0.111 -0.826 2.807
O -2.704 -1.643 2.309
C 1.983 1.696 0.180
H -2.359 -0.235 -1.969
H 0.828 -1.113 0.676
C -0.652 -0.337 1.995
C -0.708 -0.470 -0.640
H -2.694 0.338 1.712
C -0.263 -1.060 0.704
H -0.618 1.615 -0.086
C 2.039 0.513 -1.902
H -0.234 -1.095 -1.407
H 3.983 0.137 -2.723
H -2.254 0.007 3.375
H -2.722 0.247 -0.323
C 3.373 1.761 0.183
C -2.209 -0.508 -0.918
C 3.427 0.573 -1.905

Structure: NC[C@H](CCCO)Cc1ccccc1

46
C13H24F2N2O3SSi
H 3.979 2.297 0.475
H -0.801 0.489 -2.360
F -1.380 2.002 1.751
C 1.244 -0.942 1.526
H 0.833 -0.931 2.528
H -1.070 0.903 -0.287
H 2.243 3.065 2.689
O -3.270 0.156 -1.267
H 0.711 2.257 3.026
F -0.972 0.177 2.856
C -1.555 -1.151 -0.123
H -0.954 -3.016 -2.820
H -3.590 -0.669 0.545
Si 1.624 1.679 0.774
H 1.464 3.917 -0.216
C -0.929 -1.512 -1.500
H -3.055 0.637 -3.214
O 0.488 -1.622 -1.375
C 0.707 -0.005 0.478
H 3.445 1.344 -0.906
N 2.239 -1.700 1.267
H -0.979 -0.816 -3.522
H -0.194 -2.779 0.968
H -3.481 -1.837 -0.773
C -1.516 0.642 1.702
H 3.339 -2.953 2.106
H 2.210 -0.736 -0.892
H 1.040 0.357 -1.635
S -1.511 -2.553 1.049
H -0.155 3.303 0.118
H 0.740 2.739 -1.300
C -0.845 0.115 0.437
C 3.380 1.434 0.179
O 2.613 -2.413 2.424
H -3.342 -1.090 -2.907
H 3.830 0.545 0.622
C 1.161 -0.459 -0.916
H -1.253 -3.492 -1.280
C -3.059 -0.912 -0.372
H -2.579 0.431 1.740
N -1.434 -2.769 -1.964
C -2.809 -0.200 -2.563
C 1.694 2.128 2.581
C -1.312 -0.454 -2.547
H 2.231 1.366 3.148
C 0.831 3.027 -0.251

Structure: C[Si](C)(C)[C@]1(/C=N/O)CO[C@]2(N)CCOC[C@]2(S)[C@H]1C(F)F

46
C13H24F2N2O3SSi
C 1.312 1.553 0.582
H 2.327 1.263 0.845
H -1.542 -0.762 -1.496
H -0.256 -0.654 3.780
C 1.307 -0.606 -0.613
H -2.545 -1.896 1.367
C -0.885 -3.268 2.803
H -0.703 -3.839 3.710
O -1.654 -2.140 3.195
C -0.696 -0.722 1.462
H 0.074 -3.326 -0.463
O 1.413 -1.481 0.507
H 1.086 -2.382 2.861
F -3.056 -0.520 -0.233
H -1.274 1.234 0.769
H 0.880 -1.149 -1.456
H 0.939 -3.753 1.760
H -1.390 -2.998 0.162
O 1.758 3.319 1.817
C -0.286 3.345 -1.873
H -0.438 3.740 -2.880
F -2.250 1.103 -1.412
H 1.256 4.074 2.131
H -1.481 -3.894 2.128
C -0.881 0.321 0.314
C -1.977 -1.311 2.090
H -2.616 -0.516 2.466
H 2.861 2.511 -1.514
H 0.344 4.043 -1.324
H 2.336 -0.349 -0.856
S 0.142 0.199 2.829
H 2.451 2.631 -3.220
C 0.166 -1.917 0.982
H -1.159 0.576 -3.480
H 0.392 -0.275 -3.544
C 2.369 1.993 -2.338
H -1.252 3.297 -1.378
H 0.193 1.256 -4.376
C -0.079 0.706 -3.472
Si 0.549 1.685 -2.002
C -1.894 -0.045 -0.761
N 0.825 2.648 1.012
H 2.923 1.078 -2.550
C 0.428 -2.867 2.143
C 0.503 0.671 -0.339
N -0.523 -2.574 -0.136

Structure: C[Si](C)(C)[C@]1(/C=N/O)CO[C@@]2(N)CCOC[C@]2(S)[C@@H]1C(F)F

26
C9H13NO3
H 0.975 -0.901 1.569
H -2.070 -2.170 -0.165
H 0.515 2.469 -3.972
H 1.222 3.138 -1.665
H -1.821 1.147 1.408
H -2.920 -0.575 0.293
C -0.186 1.858 -0.606
H 1.441 2.427 0.620
H -0.788 1.385 -3.261
N 0.249 -1.439 1.127
C -0.128 2.234 -3.133
H 2.682 -2.257 1.076
C -2.047 -1.211 0.321
H -1.133 0.314 2.817
H 2.360 -3.744 0.155
C 0.280 2.612 -1.780
O -0.170 -3.365 -0.012
O 0.233 1.233 1.695
H 1.984 -3.670 1.876
C -0.973 -0.774 0.985
H -1.101 1.295 -0.714
C -0.999 0.521 1.756
C 0.594 -2.665 0.619
C 0.517 1.870 0.528
O -0.719 3.364 -2.487
C 2.003 -3.097 0.949

Structure: C=C(CO/C=C/[C@H]1CO1)NC(C)=O